Reaction energies, calculated (gas phase, 298.15 K, from a machine-learned potential, ±0.5 kcal/mol):

reaction: reaction enthalpy (kcal/mol), Gibbs energy of reaction (kcal/mol), log10 K
CC=[N+](C)[O-] + ClCl → C[N+]([O-])=CCCl + Cl: -25.7, -25.3, 18.6
COC=[N+](C)[O-] + ClCl → C[N+]([O-])=COCCl + Cl: -31.0, -30.2, 22.2